Computed bonds broken and formed (isolated molecules, 298.15 K, bond dissociation enthalpies in kJ/mol, from a machine-learned potential, ±2 kJ/mol):

CCc1cscc1C(F)(F)F + water (O) -> methanol (CO) + Cc1cscc1C(F)(F)F; broken C-C in CCc1cscc1C(F)(F)F 328.0, O-H in water (O) 496.4; formed C-O in methanol (CO) 384.1, C-H in Cc1cscc1C(F)(F)F 381.1; ΔH 824.4 - 765.2 = 59.2 kJ/mol

CCc1cscc1CO + chloromethane (CCl) -> ethanol (CCO) + CCc1cscc1Cl; broken C-C in CCc1cscc1CO 426.2, C-Cl in chloromethane (CCl) 349.7; formed C-C in ethanol (CCO) 363.9, C-Cl in CCc1cscc1Cl 413.0; ΔH 775.9 - 776.9 = -1.0 kJ/mol

CCc1cscc1N + hydrogen chloride (Cl) -> Nc1cscc1CCCl + hydrogen ([H][H]); broken C-H in CCc1cscc1N 420.4, Cl-H in hydrogen chloride (Cl) 431.1; formed C-Cl in Nc1cscc1CCCl 355.1, H-H in hydrogen ([H][H]) 435.4; ΔH 851.5 - 790.5 = 61.0 kJ/mol